Conformers, computed (gas phase, atoms numbered as in the SMILES, hydrogens last, from a machine-learned potential, ±0.1 kcal/mol)

C=C(CO/C=C/CCO)Oc1ccccc1:

conformer  shape                                                                                      relative energy (kcal/mol)
1          C1-C2-C3-O4 113°; C2-C3-O4-C5 179°; C3-O4-C5-C6 1°; C5-C6-C7-C8 109°; C6-C7-C8-O9 -63°     0.00
2          C1-C2-C3-O4 137°; C2-C3-O4-C5 -51°; C3-O4-C5-C6 151°; C5-C6-C7-C8 100°; C6-C7-C8-O9 -63°   1.39
3          C1-C2-C3-O4 12°; C2-C3-O4-C5 80°; C3-O4-C5-C6 -5°; C5-C6-C7-C8 -111°; C6-C7-C8-O9 -176°    1.55
4          C1-C2-C3-O4 137°; C2-C3-O4-C5 -70°; C3-O4-C5-C6 -3°; C5-C6-C7-C8 119°; C6-C7-C8-O9 63°     1.77
5          C1-C2-C3-O4 -110°; C2-C3-O4-C5 -76°; C3-O4-C5-C6 150°; C5-C6-C7-C8 112°; C6-C7-C8-O9 175°  2.38

C=C(CO/C=C\CCO)Oc1ccccc1:

conformer  shape                                                                                       relative energy (kcal/mol)
1          C1-C2-C3-O4 -108°; C2-C3-O4-C5 -86°; C3-O4-C5-C6 156°; C5-C6-C7-C8 -1°; C6-C7-C8-O9 -64°    0.00
2          C1-C2-C3-O4 112°; C2-C3-O4-C5 154°; C3-O4-C5-C6 -179°; C5-C6-C7-C8 81°; C6-C7-C8-O9 -74°    0.32
3          C1-C2-C3-O4 1°; C2-C3-O4-C5 79°; C3-O4-C5-C6 -170°; C5-C6-C7-C8 -4°; C6-C7-C8-O9 68°        0.87
4          C1-C2-C3-O4 -10°; C2-C3-O4-C5 179°; C3-O4-C5-C6 -170°; C5-C6-C7-C8 2°; C6-C7-C8-O9 -69°     2.46
5          C1-C2-C3-O4 126°; C2-C3-O4-C5 176°; C3-O4-C5-C6 -152°; C5-C6-C7-C8 109°; C6-C7-C8-O9 -175°  2.68

C=C(CO/C=C/CCO)[Si](C)(C)C:

conformer  shape                                                                                     relative energy (kcal/mol)
1          C1-C2-C3-O4 134°; C2-C3-O4-C5 174°; C3-O4-C5-C6 2°; C5-C6-C7-C8 108°; C6-C7-C8-O9 -63°    0.00
2          C1-C2-C3-O4 -132°; C2-C3-O4-C5 72°; C3-O4-C5-C6 174°; C5-C6-C7-C8 -110°; C6-C7-C8-O9 63°  0.16
3          C1-C2-C3-O4 -14°; C2-C3-O4-C5 -77°; C3-O4-C5-C6 -1°; C5-C6-C7-C8 -111°; C6-C7-C8-O9 61°   0.32
4          C1-C2-C3-O4 -1°; C2-C3-O4-C5 180°; C3-O4-C5-C6 0°; C5-C6-C7-C8 -108°; C6-C7-C8-O9 63°     0.72
5          C1-C2-C3-O4 1°; C2-C3-O4-C5 -179°; C3-O4-C5-C6 -1°; C5-C6-C7-C8 -121°; C6-C7-C8-O9 -63°   2.06

C=C(CO/C=C\CCO)[Si](C)(C)C:

conformer  shape                                                                                      relative energy (kcal/mol)
1          C1-C2-C3-O4 -130°; C2-C3-O4-C5 69°; C3-O4-C5-C6 179°; C5-C6-C7-C8 -9°; C6-C7-C8-O9 70°     0.00
2          C1-C2-C3-O4 127°; C2-C3-O4-C5 -70°; C3-O4-C5-C6 -166°; C5-C6-C7-C8 -117°; C6-C7-C8-O9 63°  0.08
3          C1-C2-C3-O4 -133°; C2-C3-O4-C5 -172°; C3-O4-C5-C6 165°; C5-C6-C7-C8 83°; C6-C7-C8-O9 -73°  0.48
4          C1-C2-C3-O4 131°; C2-C3-O4-C5 -72°; C3-O4-C5-C6 174°; C5-C6-C7-C8 87°; C6-C7-C8-O9 60°     0.79
5          C1-C2-C3-O4 -1°; C2-C3-O4-C5 175°; C3-O4-C5-C6 164°; C5-C6-C7-C8 83°; C6-C7-C8-O9 -72°     1.43

C=C(CO/C=C/CCO)c1ccc(Cl)cc1:

conformer  shape                                                                                      relative energy (kcal/mol)
1          C1-C2-C3-O4 19°; C2-C3-O4-C5 74°; C3-O4-C5-C6 3°; C5-C6-C7-C8 109°; C6-C7-C8-O9 -60°       0.00
2          C1-C2-C3-O4 -126°; C2-C3-O4-C5 -176°; C3-O4-C5-C6 -1°; C5-C6-C7-C8 -106°; C6-C7-C8-O9 63°  0.06
3          C1-C2-C3-O4 -1°; C2-C3-O4-C5 179°; C3-O4-C5-C6 1°; C5-C6-C7-C8 122°; C6-C7-C8-O9 62°       1.37
4          C1-C2-C3-O4 -127°; C2-C3-O4-C5 -178°; C3-O4-C5-C6 0°; C5-C6-C7-C8 111°; C6-C7-C8-O9 61°    1.43
5          C1-C2-C3-O4 103°; C2-C3-O4-C5 177°; C3-O4-C5-C6 2°; C5-C6-C7-C8 115°; C6-C7-C8-O9 -65°     1.91

C=C(CO/C=C\CCO)c1ccc(Cl)cc1:

conformer  shape                                                                                      relative energy (kcal/mol)
1          C1-C2-C3-O4 132°; C2-C3-O4-C5 -66°; C3-O4-C5-C6 140°; C5-C6-C7-C8 78°; C6-C7-C8-O9 -76°    0.00
2          C1-C2-C3-O4 135°; C2-C3-O4-C5 -62°; C3-O4-C5-C6 144°; C5-C6-C7-C8 -120°; C6-C7-C8-O9 -62°  0.48
3          C1-C2-C3-O4 -121°; C2-C3-O4-C5 -161°; C3-O4-C5-C6 156°; C5-C6-C7-C8 -8°; C6-C7-C8-O9 72°   0.96
4          C1-C2-C3-O4 101°; C2-C3-O4-C5 176°; C3-O4-C5-C6 -173°; C5-C6-C7-C8 6°; C6-C7-C8-O9 -70°    1.48
5          C1-C2-C3-O4 6°; C2-C3-O4-C5 177°; C3-O4-C5-C6 166°; C5-C6-C7-C8 82°; C6-C7-C8-O9 -73°      1.53